Computed proton affinities (gas phase, 298.15 K, machine-learned potential, ±2 kJ/mol):

Cc1ccc(C2CCC2=O)cc1:

ion formed               atom  proton affinity (kJ/mol)
Cc1ccc(C2CCC2=[OH+])cc1  O     839

N#CC1CCC1=O:

ion formed       atom  proton affinity (kJ/mol)
[NH+]#CC1CCC1=O  N     794
N#CC1CCC1=[OH+]  O     752